Conformers of C#CC[C@@H](CC=O)C1CC1, calculated (isolated molecules, atoms numbered as in the SMILES, hydrogens last, from a machine-learned potential, ±0.4 kJ/mol)

| conformer | shape | relative energy (kJ/mol) |
| --- | --- | --- |
| 1 | C2-C3-C4-C5 -60°; C3-C4-C5-C6 -68°; C4-C5-C6-O7 -5°; C3-C4-C8-C9 152° | 0.0 |
| 2 | C2-C3-C4-C5 -59°; C3-C4-C5-C6 -157°; C4-C5-C6-O7 14°; C3-C4-C8-C9 80° | 4.7 |
| 3 | C2-C3-C4-C5 -62°; C3-C4-C5-C6 -178°; C4-C5-C6-O7 96°; C3-C4-C8-C9 148° | 6.9 |
| 4 | C2-C3-C4-C5 64°; C3-C4-C5-C6 -71°; C4-C5-C6-O7 143°; C3-C4-C8-C9 82° | 9.0 |
| 5 | C2-C3-C4-C5 165°; C3-C4-C5-C6 63°; C4-C5-C6-O7 -1°; C3-C4-C8-C9 157° | 9.7 |